Reaction thermochemistry (computed, gas phase, 298.15 K, machine-learned potential, ±0.03 eV)

| reaction | ΔH (eV) |
| --- | --- |
| NC(=O)CC=CCF + [H][H] = NC(=O)CCCCF | -1.310 |
| NC(=O)CC=CCF + Cl = NC(=O)CC(Cl)CCF | -0.741 |
| NC(=O)CC=CCF + O = NC(=O)CCC(O)CF | -0.593 |
| NC(=O)CC=CCF + Br = NC(=O)CCC(Br)CF | -0.804 |
| NC(=O)CC=CCF + ClCl = NC(=O)C(Cl)C=CCF + Cl | -1.189 |
| NC(=O)CC=CCF + O = N + O=C(O)CC=CCF | 0.060 |
| NC(=O)CC=CCF + O = NC(=O)CC(O)CCF | -0.652 |
| NC(=O)CC=CCF + ClCl = NC(=O)CC=CC(F)Cl + Cl | -1.314 |
| CN(CF)c1cc(Cl)ccc1OC(F)(F)F + ClCl = FCN(CCl)c1cc(Cl)ccc1OC(F)(F)F + Cl | -1.292 |
| CN(CF)c1cc(Cl)ccc1OC(F)(F)F + ClCl = CN(CF)c1c(OC(F)(F)F)ccc(Cl)c1Cl + Cl | -0.984 |
| CN(CF)c1cc(Cl)ccc1OC(F)(F)F + O[N+](=O)[O-] = CN(CF)c1cc(Cl)c([N+](=O)[O-])cc1OC(F)(F)F + O | -0.958 |
| CN(CF)c1cc(Cl)ccc1OC(F)(F)F + ClCl = CN(c1cc(Cl)ccc1OC(F)(F)F)C(F)Cl + Cl | -1.295 |
| CN(CF)c1cc(Cl)ccc1OC(F)(F)F + ClCl = CN(CF)c1cc(Cl)cc(Cl)c1OC(F)(F)F + Cl | -1.065 |
| CN(CF)c1cc(Cl)ccc1OC(F)(F)F + O[N+](=O)[O-] = CN(CF)c1c(OC(F)(F)F)ccc(Cl)c1[N+](=O)[O-] + O | -0.826 |
| CCc1cccc(NC(C)=O)n1 + O[N+](=O)[O-] = CCc1cc([N+](=O)[O-])cc(NC(C)=O)n1 + O | -1.220 |
| CCc1cccc(NC(C)=O)n1 + O[N+](=O)[O-] = CCc1ccc([N+](=O)[O-])c(NC(C)=O)n1 + O | -1.065 |
| CCc1cccc(NC(C)=O)n1 + ClCl = CCc1cccc(NC(=O)CCl)n1 + Cl | -1.143 |
| CCc1cccc(NC(C)=O)n1 + ClCl = CC(=O)Nc1cccc(C(C)Cl)n1 + Cl | -1.285 |
| CCc1cccc(NC(C)=O)n1 + ClCl = CCc1ccc(Cl)c(NC(C)=O)n1 + Cl | -1.100 |
| CCc1cccc(NC(C)=O)n1 + ClCl = CCc1cc(Cl)cc(NC(C)=O)n1 + Cl | -1.275 |
| CCc1cccc(NC(C)=O)n1 + O = CC(=O)O + CCc1cccc(N)n1 | 0.074 |
| CCOS(C)(=O)=O + N = CCN + CS(=O)(=O)O | 0.103 |
| CCOS(C)(=O)=O + C = CC + COS(C)(=O)=O | 0.260 |
| CCOS(C)(=O)=O + ClCl = CC(Cl)OS(C)(=O)=O + Cl | -1.356 |
| CCOS(C)(=O)=O + O = CCO + CS(=O)(=O)O | 0.218 |
| CCOS(C)(=O)=O + ClCl = CS(=O)(=O)OCCCl + Cl | -1.135 |
| CS(=O)CCOS(C)(=O)=O + C = CCS(C)=O + COS(C)(=O)=O | 0.255 |
| CS(=O)CCOS(C)(=O)=O + O = CS(=O)(=O)O + CS(=O)CCO | 0.131 |
| CS(=O)CCOS(C)(=O)=O + ClCl = CS(=O)CC(Cl)OS(C)(=O)=O + Cl | -1.188 |
| CS(=O)CCOS(C)(=O)=O + N = CS(=O)CCN + CS(=O)(=O)O | 0.073 |
| CS(=O)CCOS(C)(=O)=O + C = CCOS(C)(=O)=O + CS(C)=O | 0.147 |
| CS(=O)CCOS(C)(=O)=O + ClCl = CS(=O)C(Cl)COS(C)(=O)=O + Cl | -1.061 |
| COC(=O)CN(C)C(=O)CC1CC1 + C = CCC1CC1 + COC(=O)CN(C)C=O | 0.276 |
| COC(=O)CN(C)C(=O)CC1CC1 + O = CN(CC(=O)O)C(=O)CC1CC1 + CO | 0.223 |
| COC(=O)CN(C)C(=O)CC1CC1 + [H][H] = COC(=O)CN(C)C(=O)CC(C)C | -1.672 |
| COC(=O)CN(C)C(=O)CC1CC1 + C = CCN(C)C(=O)CC1CC1 + COC=O | 0.395 |
| COC(=O)CN(C)C(=O)CC1CC1 + ClCl = CN(CC(=O)OCCl)C(=O)CC1CC1 + Cl | -1.158 |
| COC(=O)CN(C)C(=O)CC1CC1 + O = CNCC(=O)OC + O=C(O)CC1CC1 | 0.220 |
| COC(=O)CN(C)C(=O)CC1CC1 + [H][H] = CCCCC(=O)N(C)CC(=O)OC | -1.602 |
| COC(=O)CN(C)C(=O)CC1CC1 + ClCl = COC(=O)CN(C)C(=O)CC1CC1Cl + Cl | -1.246 |